**Computed conformers (gas phase, atoms numbered as in the SMILES, hydrogens last, from a machine-learned potential, ±0.4 kJ/mol)**

FC(F)C[P@@H]Cl:

| conformer | shape | relative energy (kJ/mol) |
| --- | --- | --- |
| 1 | F1-C2-C4-P5 176°; C2-C4-P5-Cl6 -58° | 0.00 |
| 2 | F1-C2-C4-P5 61°; C2-C4-P5-Cl6 77° | 4.43 |
| 3 | F1-C2-C4-P5 59°; C2-C4-P5-Cl6 180° | 6.51 |
| 4 | F1-C2-C4-P5 176°; C2-C4-P5-Cl6 89° | 8.08 |
| 5 | F1-C2-C4-P5 81°; C2-C4-P5-Cl6 -53° | 9.34 |

CC(=O)c1cccc(/C=C\CCO)c1:

| conformer | shape | relative energy (kJ/mol) |
| --- | --- | --- |
| 1 | C1-C2-C4-C5 180°; C7-C8-C9-C10 42°; C9-C10-C11-C12 -112°; C10-C11-C12-O13 61°; C11-C12-O13-H27 -60° | 0.00 |
| 2 | C1-C2-C4-C5 175°; C7-C8-C9-C10 136°; C9-C10-C11-C12 117°; C10-C11-C12-O13 -70°; C11-C12-O13-H27 174° | 0.20 |
| 3 | C1-C2-C4-C5 9°; C7-C8-C9-C10 147°; C9-C10-C11-C12 97°; C10-C11-C12-O13 -163°; C11-C12-O13-H27 76° | 1.01 |
| 4 | C1-C2-C4-C5 0°; C7-C8-C9-C10 -140°; C9-C10-C11-C12 120°; C10-C11-C12-O13 -65°; C11-C12-O13-H27 48° | 3.05 |
| 5 | C1-C2-C4-C5 -1°; C7-C8-C9-C10 -43°; C9-C10-C11-C12 -122°; C10-C11-C12-O13 67°; C11-C12-O13-H27 -50° | 3.98 |

Oc1nnnn1/C=N/[C@@]12CCNC[C@@]13CCOC[C@@H]3CC2:

| conformer | shape | relative energy (kJ/mol) |
| --- | --- | --- |
| 1 | H22-O1-C2-N3 -180°; N5-N6-C7-N8 -180°; C7-N8-C9-C10 137°; N8 on C9 equatorial; C21 on C9 axial; C15 on C14 axial; C19 on C14 equatorial; C13 on C14 axial; C9 on C14 equatorial; C20 on C19 equatorial; hydrogen bond O1-H···N8 1.84 Å | 0.00 |
| 2 | H22-O1-C2-N3 -180°; N5-N6-C7-N8 179°; C7-N8-C9-C10 7°; N8 on C9 equatorial; C21 on C9 axial; C15 on C14 axial; C19 on C14 equatorial; C13 on C14 axial; C9 on C14 equatorial; C20 on C19 equatorial; hydrogen bond O1-H···N8 1.85 Å | 0.03 |
| 3 | H22-O1-C2-N3 -180°; N5-N6-C7-N8 -179°; C7-N8-C9-C10 138°; hydrogen bond O1-H···N8 1.84 Å | 7.55 |
| 4 | H22-O1-C2-N3 -180°; N5-N6-C7-N8 -180°; C7-N8-C9-C10 58°; hydrogen bond O1-H···N8 1.84 Å | 8.77 |
| 5 | H22-O1-C2-N3 -180°; N5-N6-C7-N8 -179°; C7-N8-C9-C10 137°; hydrogen bond O1-H···N8 1.85 Å | 11.66 |